**Tautomeric equilibria (calculated, gas phase, 298.15 K, ±0.4 kcal/mol)**

tautomer A: tautomer B, ΔH (A to B) (kcal/mol), ΔG (A to B) (kcal/mol)
Oc1cc(S)ccn1: OC1=NC=CC(=S)C1, 19.8, 19.5
Oc1cc(S)ccn1: Oc1cc(=S)cc[nH]1, 12.1, 12.3
Oc1cc(S)ccn1: OC1=CC(=S)CC=N1, 24.6, 24.2
Oc1cc(S)ccn1: O=C1CC(=S)CC=N1, 26.3, 25.8
C=CPCC(N)=O: C=CPCC(=N)O, 13.0, 13.5
C=CPCC(N)=O: C=CPC=C(N)O, 17.2, 17.9
CC#CPCOC(C)=O: C=C(O)OCPC#CC, 26.2, 26.7
CC(=O)CCP: C=C(O)CCP, 11.7, 12.1
CC(=O)CCP: CC(O)=CCP, 10.4, 10.6